Calculated positions (Å), a relaxed molecule. Atoms in the order of the SMILES, hydrogens last

C=C[C@H](C#N)OC/C=C/[SiH3]

Positions:
C1 1.327 -3.485 1.059
C2 1.100 -2.546 0.147
C3 0.258 -1.324 0.360
C4 -0.362 -1.297 1.703
N5 -0.862 -1.252 2.744
O6 -0.728 -1.304 -0.649
C7 -1.514 -0.112 -0.660
C8 -0.705 1.096 -1.023
C9 -0.582 2.178 -0.244
Si10 0.397 3.675 -0.744
H11 0.895 -3.432 2.049
H12 1.956 -4.333 0.829
H13 1.529 -2.609 -0.845
H14 0.885 -0.427 0.289
H15 -1.999 0.031 0.310
H16 -2.281 -0.300 -1.407
H17 -0.205 1.052 -1.986
H18 -1.097 2.163 0.715
H19 -0.469 4.867 -0.798
H20 0.979 3.424 -2.076
H21 1.478 3.934 0.227